Computed enthalpies of isomers of C7H14NO2P (gas phase, 298.15 K, ±0.9 kJ/mol):

isomer,ΔH relative to the lowest isomer listed (kJ/mol)
CN(/C=C/P(C)C)CC(=O)O,0.0
CN(/C=C\P(C)C)CC(=O)O,10.2